Conformers, computed (gas phase, atoms numbered as in the SMILES, hydrogens last, ±0.1 kcal/mol):

**O=C(OCO)c1cccc(C(F)(F)F)c1**

conformer,shape,energy above the lowest (kcal/mol)
1,O1-C2-O3-C4 -1°; C2-O3-C4-O5 68°; O3-C4-O5-H18 -74°; O1-C2-C6-C7 2°; C9-C10-C11-F12 147°; hydrogen bond O5-H···O1 2.22 Å,0.00
2,O1-C2-O3-C4 2°; C2-O3-C4-O5 -68°; O3-C4-O5-H18 74°; O1-C2-C6-C7 179°; C9-C10-C11-F12 144°; hydrogen bond O5-H···O1 2.22 Å,0.10
3,O1-C2-O3-C4 -1°; C2-O3-C4-O5 -179°; O3-C4-O5-H18 -72°; O1-C2-C6-C7 -2°; C9-C10-C11-F12 -146°,3.46
4,O1-C2-O3-C4 0°; C2-O3-C4-O5 -178°; O3-C4-O5-H18 -72°; O1-C2-C6-C7 178°; C9-C10-C11-F12 -72°,3.59

**O=C(OCO)c1cccc(C2CC2)c1**

conformer,shape,energy above the lowest (kcal/mol)
1,O1-C2-O3-C4 -1°; C2-O3-C4-O5 68°; O3-C4-O5-H17 -73°; O1-C2-C6-C7 3°; C9-C10-C11-C12 -35°; hydrogen bond O5-H···O1 2.20 Å,0.00
2,O1-C2-O3-C4 2°; C2-O3-C4-O5 -68°; O3-C4-O5-H17 73°; O1-C2-C6-C7 0°; C9-C10-C11-C12 56°; hydrogen bond O5-H···O1 2.19 Å,0.92
3,O1-C2-O3-C4 -2°; C2-O3-C4-O5 69°; O3-C4-O5-H17 -73°; O1-C2-C6-C7 -178°; C9-C10-C11-C12 -127°; hydrogen bond O5-H···O1 2.20 Å,0.94
4,O1-C2-O3-C4 0°; C2-O3-C4-O5 -178°; O3-C4-O5-H17 71°; O1-C2-C6-C7 -176°; C9-C10-C11-C12 36°,3.61
5,O1-C2-O3-C4 0°; C2-O3-C4-O5 -178°; O3-C4-O5-H17 71°; O1-C2-C6-C7 4°; C9-C10-C11-C12 35°,3.68

**O=C(OCS)c1cccc(Cc2ccccc2)c1**

conformer,shape,energy above the lowest (kcal/mol)
1,O1-C2-O3-C4 1°; C2-O3-C4-S5 77°; O3-C4-S5-H21 -78°; O1-C2-C6-C7 -178°; C9-C10-C11-C12 -60°,0.00
2,O1-C2-O3-C4 1°; C2-O3-C4-S5 77°; O3-C4-S5-H21 -79°; O1-C2-C6-C7 -2°; C9-C10-C11-C12 123°,0.09
3,O1-C2-O3-C4 -2°; C2-O3-C4-S5 -78°; O3-C4-S5-H21 78°; O1-C2-C6-C7 174°; C9-C10-C11-C12 115°,0.22
4,O1-C2-O3-C4 0°; C2-O3-C4-S5 -176°; O3-C4-S5-H21 -74°; O1-C2-C6-C7 177°; C9-C10-C11-C12 -57°,2.12
5,O1-C2-O3-C4 2°; C2-O3-C4-S5 -176°; O3-C4-S5-H21 -74°; O1-C2-C6-C7 -1°; C9-C10-C11-C12 -61°,2.22

**O=C(OCS)c1cccc(O)c1**

conformer,shape,energy above the lowest (kcal/mol)
1,O1-C2-O3-C4 -1°; C2-O3-C4-S5 -78°; O3-C4-S5-H15 79°; O1-C2-C6-C7 178°; C9-C10-O11-H19 -180°,0.00
2,O1-C2-O3-C4 1°; C2-O3-C4-S5 78°; O3-C4-S5-H15 -79°; O1-C2-C6-C7 3°; C9-C10-O11-H19 -179°,0.26
3,O1-C2-O3-C4 2°; C2-O3-C4-S5 78°; O3-C4-S5-H15 -79°; O1-C2-C6-C7 -178°; C9-C10-O11-H19 0°,0.60
4,O1-C2-O3-C4 0°; C2-O3-C4-S5 -178°; O3-C4-S5-H15 -74°; O1-C2-C6-C7 178°; C9-C10-O11-H19 -179°,2.11
5,O1-C2-O3-C4 0°; C2-O3-C4-S5 -179°; O3-C4-S5-H15 -76°; O1-C2-C6-C7 -3°; C9-C10-O11-H19 179°,2.33

**O=C(OCS)c1cccc([N+](=O)[O-])c1**

conformer,shape,energy above the lowest (kcal/mol)
1,O1-C2-O3-C4 2°; C2-O3-C4-S5 79°; O3-C4-S5-H17 -80°; O1-C2-C6-C7 5°; C9-C10-N11-O12 180°,0.00
2,O1-C2-O3-C4 1°; C2-O3-C4-S5 78°; O3-C4-S5-H17 -80°; O1-C2-C6-C7 -177°; C9-C10-N11-O12 2°,0.25
3,O1-C2-O3-C4 -3°; C2-O3-C4-S5 -78°; O3-C4-S5-H17 -80°; O1-C2-C6-C7 179°; C9-C10-N11-O12 1°,1.35
4,O1-C2-O3-C4 0°; C2-O3-C4-S5 175°; O3-C4-S5-H17 74°; O1-C2-C6-C7 1°; C9-C10-N11-O12 180°,2.09
5,O1-C2-O3-C4 0°; C2-O3-C4-S5 178°; O3-C4-S5-H17 75°; O1-C2-C6-C7 -178°; C9-C10-N11-O12 0°,2.33

**O=C(OC[N+](=O)[O-])c1cccc(C2CC2)c1**

conformer,shape,energy above the lowest (kcal/mol)
1,O1-C2-O3-C4 4°; C2-O3-C4-N5 80°; O3-C4-N5-O6 177°; O1-C2-C8-C9 -177°; C11-C12-C13-C14 145°,0.00
2,O1-C2-O3-C4 -3°; C2-O3-C4-N5 -80°; O3-C4-N5-O6 -177°; O1-C2-C8-C9 -3°; C11-C12-C13-C14 -36°,0.27
3,O1-C2-O3-C4 -5°; C2-O3-C4-N5 -80°; O3-C4-N5-O6 3°; O1-C2-C8-C9 176°; C11-C12-C13-C14 -131°,1.15
4,O1-C2-O3-C4 -4°; C2-O3-C4-N5 -80°; O3-C4-N5-O6 2°; O1-C2-C8-C9 -3°; C11-C12-C13-C14 56°,1.16
5,O1-C2-O3-C4 -3°; C2-O3-C4-N5 -80°; O3-C4-N5-O6 3°; O1-C2-C8-C9 -3°; C11-C12-C13-C14 -128°,1.22